## Heart of single atoms of H and N, H8N12, calculated

Start (Å):
N -0.01 1.02 -0.05
N 0.41 1.97 0.03
N 1.30 2.37 0.03
H 2.38 2.35 0.04
H 3.13 1.80 0.04
H 3.41 0.85 0.01
N 3.02 -0.13 0.01
N 2.39 -0.93 -0.04
H 1.69 -1.66 -0.03
H 0.85 -2.38 0.05
N 0.28 -3.04 -0.04
N -0.91 -2.37 0.05
H -1.71 -1.60 0.03
N -2.42 -0.93 0.03
N -3.16 -0.24 0.03
H -3.35 0.74 -0.03
N -3.15 1.69 -0.00
N -2.37 2.45 0.09
N -1.30 2.37 0.01
H -0.45 1.95 0.02

Relaxed: H2N3, HN3, H2N2, HN2, H2 (hydrogen) and N2
Energy released: 3875 kJ/mol, ±2%

Relaxed positions (Å):
N (-0.03, 0.78, 0.47); N (0.94, 1.36, 0.34); N (1.89, 2.12, 0.15); H (2.75, 1.62, 0.36); H (5.05, 2.48, 0.51); H (5.11, 1.75, 0.64); N (3.35, -0.60, 0.71); N (3.26, -1.78, 0.61); H (2.33, -2.16, 0.29); H (-0.16, -1.47, -0.33); N (0.45, -2.30, -0.30); N (-0.13, -3.34, -0.66); H (-1.11, -3.15, -0.92); N (-2.52, -1.11, -0.71); N (-3.31, -0.39, -0.47); H (-4.76, 1.80, 0.33); N (-4.75, 2.69, -0.19); N (-3.61, 2.90, -0.66); N (-2.42, 2.62, -0.45); H (-2.26, 2.43, 0.55)

Heated to 2200 K, 1.5 ps at each temperature: H2N3, HN3, H2N2, H2 (hydrogen), 2 N2 and H


## Snake of single atoms of Si, Si12

Start (Å):
Si (-0.07, -0.02, -0.05); Si (1.09, 1.75, -0.01); Si (2.68, 2.60, 0.02); Si (4.17, 1.56, 0.02); Si (5.19, -0.25, -0.03); Si (6.53, -1.99, -0.01); Si (8.08, -2.70, -0.01); Si (9.51, -1.09, 0.02); Si (10.58, 0.61, 0.08); Si (11.84, 2.20, -0.09); Si (13.55, 2.40, -0.04); Si (14.81, 0.95, 0.06)

Relaxed: Si12
Energy released: 23.4 eV, ±2%

Relaxed positions (Å):
Si (4.38, -0.55, 0.60); Si (6.32, 0.98, 0.74); Si (5.95, 3.16, -0.19); Si (7.09, 1.59, -1.65); Si (5.90, -0.54, -1.26); Si (5.91, -2.28, 0.51); Si (7.64, -3.75, 0.44); Si (7.87, -1.86, -0.86); Si (8.41, 0.31, -0.13); Si (8.21, 3.24, 0.25); Si (10.15, 3.93, 1.14); Si (10.11, 1.79, 0.36)